Computed tautomers (isolated molecules, 298.15 K, ±0.5 kcal/mol)

tautomer A: tautomer B; ΔH (A to B) (kcal/mol); ΔG (A to B) (kcal/mol)
C=C(O)N1CCOC(C(F)(F)F)C1: CC(=O)N1CCOC(C(F)(F)F)C1; -23.7; -24.3
C[Si](C)(C)C1N=C(O)NC1=O: C[Si](C)(C)C1NC(=O)NC1=O; -14.2; -14.2
C[Si](C)(C)C1NC(O)=NC1=O: C[Si](C)(C)C1NC(=O)NC1=O; -17.4; -17.6
C[Si](C)(C)C1NC(=O)N=C1O: C[Si](C)(C)C1NC(=O)NC1=O; -15.8; -15.9
C[Si](C)(C)c1nc(O)[nH]c1O: C[Si](C)(C)C1NC(=O)NC1=O; -30.6; -29.8